# Tautomers (computed, isolated molecules, 298.15 K, from a machine-learned potential, ±0.03 eV)

| tautomer A | tautomer B | ΔH (A to B) (eV) | ΔG (A to B) (eV) |
| --- | --- | --- | --- |
| NC(=O)C1CCN(Cc2ccccc2)C(=O)C1 | NC(=O)C1C=C(O)N(Cc2ccccc2)CC1 | 0.909 | 0.937 |
| NC(=O)C1CCN(Cc2ccccc2)C(=O)C1 | N=C(O)C1CCN(Cc2ccccc2)C(=O)C1 | 0.515 | 0.523 |
| NC(=O)C1CCN(Cc2ccccc2)C(=O)C1 | NC(O)=C1CCN(Cc2ccccc2)C(=O)C1 | 1.016 | 1.015 |
| NC(=O)C1CCN(Cc2ccccc2)C(=O)C1 | NC(O)=C1C=C(O)N(Cc2ccccc2)CC1 | 1.867 | 1.866 |